## Proton affinities of CC(C)(SC1CCc2cnccc2C1C(F)F)c1nncs1 (computed, gas phase, 298.15 K, ±0.7 kcal/mol)

| ion formed | atom | proton affinity (kcal/mol) |
| --- | --- | --- |
| CC(C)(SC1CCc2c[nH+]ccc2C1C(F)F)c1nncs1 | N | 231.7 |
| CC(C)(SC1CCc2cnccc2C1C(F)F)c1[nH+]ncs1 | N | 218.5 |
| CC(C)(SC1CCc2cnccc2C1C(F)F)c1n[nH+]cs1 | N | 217.4 |
| CC(C)([SH+]C1CCc2cnccc2C1C(F)F)c1nncs1 | S | 202.4 |